Calculated geometry (isolated molecules, Å, at the energy minimum)

Nc1cc([N+](=O)[O-])c2oc(O)nc2c1, C7H5N3O4

Rotational constants (GHz): 0.921, 0.663, 0.386

19
Nc1cc([N+](=O)[O-])c2oc(O)nc2c1
N -0.8043 -1.8849 -2.4614
C -0.4349 -1.0806 -1.3836
C -0.7658 -1.4754 -0.0825
C -0.4699 -0.6676 1.0084
N -0.8258 -1.1181 2.3478
O -1.3625 -2.2108 2.4586
O -0.5593 -0.3660 3.2728
C 0.1586 0.5420 0.7832
O 0.5689 1.5276 1.6454
C 1.1131 2.4393 0.8149
O 1.5863 3.5027 1.4346
N 1.1147 2.1879 -0.4476
C 0.4902 0.9392 -0.5122
C 0.2022 0.1441 -1.6076
H -0.2452 -1.7560 -3.2877
H -0.9108 -2.8599 -2.2374
H -1.2632 -2.4154 0.1027
H 1.9472 4.0850 0.7577
H 0.4604 0.4670 -2.6062

Nc1cc2c(O)c(NO)nnc2c(C(F)F)n1, C8H7F2N5O2

Rotational constants (GHz): 0.814, 0.309, 0.235

24
Nc1cc2c(O)c(NO)nnc2c(C(F)F)n1
N 3.5790 1.0601 0.7654
C 2.2408 0.7865 0.6767
C 1.7220 -0.1094 -0.2398
C 0.3305 -0.2738 -0.2843
C -0.3411 -1.1525 -1.1541
O 0.3815 -1.9049 -2.0052
C -1.7167 -1.1858 -1.0550
N -2.5249 -2.0992 -1.7631
O -2.0816 -2.2048 -3.1309
N -2.4337 -0.4120 -0.2064
N -1.8397 0.3937 0.6196
C -0.4859 0.4701 0.5956
C 0.1701 1.3568 1.4919
C -0.6329 2.1855 2.4693
F -0.2425 1.8919 3.7344
F -0.3761 3.5000 2.2620
N 1.4662 1.5068 1.5332
H 4.2233 0.3776 0.4122
H 3.8578 1.5431 1.6010
H 2.3587 -0.6637 -0.9130
H -0.2348 -2.2485 -2.6676
H -3.4603 -1.7048 -1.7930
H -2.2591 -3.1289 -3.3307
H -1.7005 2.0161 2.3815

Nc1cc2c(cc1[C@@H](N)OC(F)(F)F)CCCC2, C12H15F3N2O

Rotational constants (GHz): 0.791, 0.218, 0.184

33
Nc1cc2c(cc1[C@@H](N)OC(F)(F)F)CCCC2
N -0.4571 -2.9396 0.9644
C -0.2722 -1.7183 0.3100
C -0.5945 -1.5588 -1.0329
C -0.4744 -0.3305 -1.6818
C -0.0085 0.7778 -0.9719
C 0.3069 0.6201 0.3787
C 0.1781 -0.5976 1.0289
C 0.4805 -0.7743 2.4912
N 1.5822 -1.6644 2.6825
O 0.7282 0.5479 3.0640
C 0.2688 0.7216 4.3017
F -1.0657 0.6654 4.3756
F 0.6567 1.9067 4.7395
F 0.7277 -0.2086 5.1619
C 0.1195 2.1412 -1.6109
C 0.0842 2.0831 -3.1323
C -1.0692 1.2021 -3.5923
C -0.8285 -0.2335 -3.1468
H -0.6091 -3.7094 0.3335
H 0.2801 -3.1403 1.6256
H -0.9544 -2.4169 -1.5904
H 0.6481 1.4783 0.9413
H -0.3905 -1.1923 2.9983
H 2.3996 -1.3322 2.1893
H 1.8044 -1.7759 3.6616
H -0.7020 2.7738 -1.2607
H 1.0403 2.6156 -1.2678
H -0.0060 3.0897 -3.5413
H 1.0228 1.6653 -3.5072
H -1.1843 1.2425 -4.6757
H -2.0004 1.5710 -3.1536
H -1.7035 -0.8540 -3.3469
H -0.0080 -0.6555 -3.7354

Nc1cc2c(cc1Oc1cnco1)CCCC2, C13H14N2O2

Rotational constants (GHz): 1.098, 0.255, 0.228

31
Nc1cc2c(cc1Oc1cnco1)CCCC2
N 1.3081 -2.8866 -0.2071
C 0.9497 -1.5686 0.0573
C 1.7363 -0.4847 -0.3228
C 1.3350 0.8335 -0.1064
C 0.1114 1.0952 0.5191
C -0.6814 0.0139 0.9047
C -0.2689 -1.2808 0.6715
O -1.0581 -2.3560 1.0945
C -1.9933 -2.7086 0.2015
C -2.4165 -2.2574 -1.0003
N -3.4556 -3.0911 -1.4220
C -3.5825 -3.9539 -0.4798
O -2.7168 -3.7910 0.5628
C -0.3483 2.5025 0.8180
C 0.3980 3.5470 -0.0003
C 1.8965 3.2897 0.0764
C 2.2272 1.9568 -0.5808
H 2.2992 -3.0360 -0.2919
H 0.8762 -3.5550 0.4100
H 2.6878 -0.6747 -0.8067
H -1.6343 0.1753 1.3930
H -2.0601 -1.4266 -1.5778
H -4.2722 -4.7738 -0.4045
H -0.1883 2.7074 1.8812
H -1.4237 2.5759 0.6481
H 0.1543 4.5457 0.3620
H 0.0790 3.4950 -1.0451
H 2.4552 4.0902 -0.4091
H 2.2048 3.2708 1.1253
H 3.2700 1.6877 -0.4066
H 2.1113 2.0581 -1.6643

Nc1cc2c(cn1)[C@@H](CCO)C[C@@H]2C(=O)OC(F)(F)F, C12H13F3N2O3

Rotational constants (GHz): 0.404, 0.240, 0.163

33
Nc1cc2c(cn1)[C@@H](CCO)C[C@@H]2C(=O)OC(F)(F)F
N 2.2727 2.7057 -2.8239
C 1.6946 1.6641 -2.1249
C 1.2776 1.8408 -0.7937
C 0.6660 0.7678 -0.1864
C 0.4594 -0.4253 -0.8788
C 0.9065 -0.4908 -2.1850
N 1.5206 0.5286 -2.8010
C -0.2591 -1.4452 -0.0268
C 0.2540 -2.8686 -0.2115
C -0.5599 -3.9228 0.5058
O -0.3986 -3.7487 1.9092
C -0.0740 -0.8645 1.3922
C 0.0971 0.6509 1.2135
C -1.2228 1.3761 1.2530
O -2.3155 0.9069 1.2049
O -0.9820 2.7443 1.3274
C -2.0541 3.5921 1.2710
F -2.8724 3.4283 2.2975
F -1.5668 4.8209 1.3151
F -2.7418 3.4523 0.1510
H 2.7614 3.3931 -2.2792
H 2.7562 2.4122 -3.6554
H 1.4298 2.7827 -0.2844
H 0.7852 -1.3878 -2.7800
H -1.3251 -1.4271 -0.2792
H 1.2941 -2.9299 0.1182
H 0.2405 -3.1157 -1.2757
H -0.2171 -4.9163 0.2053
H -1.6144 -3.8271 0.2275
H -0.9121 -4.4214 2.3580
H -0.8931 -1.1161 2.0586
H 0.8432 -1.2678 1.8216
H 0.7500 1.1086 1.9561

Nc1cc2c(s1)CCC[C@@H]2CCCc1ccn[nH]1, C14H19N3S

Rotational constants (GHz): 0.551, 0.334, 0.233

37
Nc1cc2c(s1)CCC[C@@H]2CCCc1ccn[nH]1
N -2.7057 -1.2522 -2.2527
C -2.0177 -1.2976 -1.0347
C -0.6847 -1.1347 -0.8087
C -0.3554 -1.1154 0.5861
C -1.4458 -1.2816 1.3876
S -2.8965 -1.4237 0.4526
C -1.4288 -1.3637 2.8827
C 0.0040 -1.6076 3.3551
C 0.9711 -0.6666 2.6441
C 1.0365 -0.9578 1.1447
C 1.8272 0.1064 0.3772
C 1.2406 1.5159 0.4790
C 1.5123 2.3646 -0.7701
C 0.6746 1.9325 -1.9278
C -0.6555 2.1580 -2.2165
C -0.9062 1.4210 -3.3874
N 0.1776 0.7762 -3.8101
N 1.1197 1.1037 -2.9026
H -3.3318 -2.0317 -2.3863
H -2.0629 -1.1851 -3.0286
H 0.0243 -1.0207 -1.6164
H -1.8064 -0.4341 3.3189
H -2.0860 -2.1627 3.2304
H 0.2838 -2.6418 3.1386
H 0.0648 -1.4744 4.4357
H 1.9725 -0.7468 3.0721
H 0.6361 0.3632 2.7999
H 1.5630 -1.9104 1.0115
H 1.8653 -0.1953 -0.6719
H 2.8609 0.1121 0.7332
H 0.1587 1.4542 0.6180
H 1.6464 2.0277 1.3527
H 2.5716 2.3115 -1.0354
H 1.2924 3.4109 -0.5587
H -1.3465 2.7559 -1.6496
H -1.8279 1.3292 -3.9363
H 2.0543 0.7611 -3.0263